# Isomers of C6H10O5, calculated (gas phase, 298.15 K, machine-learned potential, ±0.02 eV)

isomer                 relative enthalpy (eV)
O=C(O)CCCCC(=O)OO      2.264
CC(=O)OCC(=O)OCCO      0.525
COCC(=O)OCOC(C)=O      1.037
CC(=O)C(O)(O)CCC(=O)O  0.000